Calculated conformers (isolated molecules, atoms numbered as in the SMILES, hydrogens last, ±0.1 kcal/mol)

CC(=O)CC(=O)N(C)C

conformer: shape | ΔE (kcal/mol)
- 1: C1-C2-C4-C5 -73°; C2-C4-C5-O6 95°; C4-C5-N7-C8 -1° | 0.00
- 2: C1-C2-C4-C5 -73°; C2-C4-C5-O6 3°; C4-C5-N7-C8 6° | 1.68

CC(=O)CC(=O)[N+](=O)[O-]

- 1: C1-C2-C4-C5 154°; C2-C4-C5-O6 118°; C4-C5-N7-O8 173° | 0.00
- 2: C1-C2-C4-C5 75°; C2-C4-C5-O6 -4°; C4-C5-N7-O8 11° | 1.95
- 3: C1-C2-C4-C5 38°; C2-C4-C5-O6 90°; C4-C5-N7-O8 -6° | 2.30

CC(=O)CC(=O)c1ccncc1

- 1: C1-C2-C4-C5 78°; C2-C4-C5-O6 -92°; C4-C5-C7-C8 -12° | 0.00
- 2: C1-C2-C4-C5 -76°; C2-C4-C5-O6 94°; C4-C5-C7-C8 9° | 0.02
- 3: C1-C2-C4-C5 76°; C2-C4-C5-O6 -3°; C4-C5-C7-C8 2° | 1.25

CC(=O)NC(=O)CC(=O)C(C)C

- 1: C1-C2-N4-C5 -5°; C2-N4-C5-O6 0°; N4-C5-C7-C8 52°; C5-C7-C8-O9 -66°; C7-C8-C10-C11 -66°; hydrogen bond N4-H···O9 2.11 Å | 0.00
- 2: C1-C2-N4-C5 4°; C2-N4-C5-O6 0°; N4-C5-C7-C8 -46°; C5-C7-C8-O9 54°; C7-C8-C10-C11 169°; hydrogen bond N4-H···O9 2.01 Å | 0.51
- 3: C1-C2-N4-C5 -177°; C2-N4-C5-O6 180°; N4-C5-C7-C8 70°; C5-C7-C8-O9 6°; C7-C8-C10-C11 80° | 0.74
- 4: C1-C2-N4-C5 -170°; C2-N4-C5-O6 178°; N4-C5-C7-C8 70°; C5-C7-C8-O9 6°; C7-C8-C10-C11 79° | 1.17

CC(=O)NC(=O)CC(=O)[C@@H]1CO1

- 1: C1-C2-N4-C5 5°; C2-N4-C5-O6 1°; N4-C5-C7-C8 -61°; C5-C7-C8-O9 73°; C7-C8-C10-C11 39°; hydrogen bond N4-H···O9 2.29 Å | 0.00
- 2: C1-C2-N4-C5 5°; C2-N4-C5-O6 1°; N4-C5-C7-C8 -58°; C5-C7-C8-O9 70°; C7-C8-C10-C11 41°; hydrogen bond N4-H···O9 2.22 Å | 0.01
- 3: C1-C2-N4-C5 1°; C2-N4-C5-O6 -2°; N4-C5-C7-C8 152°; C5-C7-C8-O9 120°; C7-C8-C10-C11 75° | 1.97
- 4: C1-C2-N4-C5 -178°; C2-N4-C5-O6 -176°; N4-C5-C7-C8 165°; C5-C7-C8-O9 113°; C7-C8-C10-C11 78° | 2.14

CC(=O)NC(=O)CC(=O)CCO

- 1: C1-C2-N4-C5 178°; C2-N4-C5-O6 -179°; N4-C5-C7-C8 -66°; C5-C7-C8-O9 -21°; C7-C8-C10-C11 179°; hydrogen bond O12-H···O9 2.19 Å | 0.00
- 2: C1-C2-N4-C5 -5°; C2-N4-C5-O6 0°; N4-C5-C7-C8 49°; C5-C7-C8-O9 -60°; C7-C8-C10-C11 -180°; hydrogen bond N4-H···O9 2.08 Å; hydrogen bond O12-H···O9 2.25 Å | 1.30
- 3: C1-C2-N4-C5 0°; C2-N4-C5-O6 -2°; N4-C5-C7-C8 108°; C5-C7-C8-O9 -133°; C7-C8-C10-C11 67°; hydrogen bond O12-H···O6 1.98 Å | 2.87
- 4: C1-C2-N4-C5 2°; C2-N4-C5-O6 1°; N4-C5-C7-C8 -17°; C5-C7-C8-O9 10°; C7-C8-C10-C11 -108°; hydrogen bond N4-H···O9 1.90 Å | 2.88
- 5: C1-C2-N4-C5 174°; C2-N4-C5-O6 -179°; N4-C5-C7-C8 -65°; C5-C7-C8-O9 -21°; C7-C8-C10-C11 179° | 2.96